Bonds broken and formed (computed, gas phase, 298.15 K, bond dissociation enthalpies in kcal/mol, ±0.6 kcal/mol):

C=CCOC=CCC#N + CCl -> C=CCOC=CC + N#CCCl: ΔH 5.1 kcal/mol
  broken: C-C in C=CCOC=CCC#N 94.3, C-Cl in CCl 83.6
  formed: C-C in C=CCOC=CC 101.7, C-Cl in N#CCCl 71.1

CC(=O)c1cncc(CO)c1 + ClCl -> OCc1cncc(Cl)c1 + CC(=O)Cl: ΔH -25.2 kcal/mol
  broken: C-C in CC(=O)c1cncc(CO)c1 97.5, Cl-Cl in ClCl 57.8
  formed: C-Cl in OCc1cncc(Cl)c1 96.3, C-Cl in CC(=O)Cl 84.2

COCC(=O)Nc1cccc(C(=O)O)c1 + S -> COCC(=O)Nc1cccc(S)c1 + O=CO: ΔH 11.6 kcal/mol
  broken: C-C in COCC(=O)Nc1cccc(C(=O)O)c1 107.1, S-H in S 90.9
  formed: C-S in COCC(=O)Nc1cccc(S)c1 88.0, C-H in O=CO 98.4